Proton affinities (computed, isolated molecules, 298.15 K, machine-learned potential, ±0.03 eV):

CC(=O)Nc1ncc2c(n1)CCCC2:

ion formed: atom | proton affinity (eV)
CC(=O)Nc1ncc2c([nH+]1)CCCC2: N | 10.170
CC(=O)Nc1nc2c(c[nH+]1)CCCC2: N | 10.150
CC(=[OH+])Nc1ncc2c(n1)CCCC2: O | 9.913

O=C(CS)Nc1cccc(C(=O)O)c1:

O=C(O)c1cccc(NC(=[OH+])CS)c1: O | 9.071
O=C(CS)Nc1cccc(C(O)=[OH+])c1: O | 8.762